## Bonds broken and formed (calculated, gas phase, 298.15 K, bond dissociation enthalpies in kcal/mol, ±0.5 kcal/mol)

CC(=O)c1ncc(F)cn1 + S -> CC(=O)S + Fc1cncnc1
Broken: C-C in CC(=O)c1ncc(F)cn1 92.0, S-H in S 90.9
Formed: C-S in CC(=O)S 74.1, C-H in Fc1cncnc1 110.3
ΔH = 182.9 - 184.4 = -1.5 kcal/mol

O=C(O)c1ccc(CO)cn1 + Br -> OCc1ccc(Br)nc1 + O=CO
Broken: C-C in O=C(O)c1ccc(CO)cn1 102.7, Br-H in Br 87.2
Formed: C-Br in OCc1ccc(Br)nc1 77.6, C-H in O=CO 98.4
ΔH = 189.9 - 176.0 = 13.9 kcal/mol

O=C(O)C(=O)CCCl + Br -> O=C(O)Br + O=CCCCl
Broken: C-C in O=C(O)C(=O)CCCl 80.6, Br-H in Br 87.2
Formed: C-Br in O=C(O)Br 68.8, C-H in O=CCCCl 89.6
ΔH = 167.8 - 158.4 = 9.4 kcal/mol